**Conformers of CC(=O)[C@]1(SCO)C[C@@H](Cl)[C@H](CO)[C@@](C)(N(C)C)C1, computed (isolated molecules, atoms numbered as in the SMILES, hydrogens last, ±0.4 kJ/mol)**

conformer: shape | ΔE (kJ/mol)
1: C1-C2-C4-S5 -66°; C2-C4-S5-C6 -49°; C4-S5-C6-O7 85°; S5-C6-O7-H25 58°; C9-C11-C12-O13 -41°; C2 on C4 axial; S5 on C4 equatorial; Cl10 on C9 equatorial; C12 on C11 equatorial; C15 on C14 axial; N16 on C14 equatorial | 0.00
2: C1-C2-C4-S5 -80°; C2-C4-S5-C6 -65°; C4-S5-C6-O7 81°; S5-C6-O7-H25 -78°; C9-C11-C12-O13 174°; hydrogen bond O7-H···O3 2.09 Å; hydrogen bond O13-H···N16 1.92 Å | 8.61
3: C1-C2-C4-S5 -65°; C2-C4-S5-C6 -65°; C4-S5-C6-O7 -80°; S5-C6-O7-H25 -54°; C9-C11-C12-O13 104°; C2 on C4 axial; S5 on C4 equatorial; Cl10 on C9 equatorial; C12 on C11 equatorial; C15 on C14 axial; N16 on C14 equatorial | 11.72
4: C1-C2-C4-S5 -77°; C2-C4-S5-C6 -67°; C4-S5-C6-O7 -81°; S5-C6-O7-H25 -53°; C9-C11-C12-O13 -67° | 20.52
5: C1-C2-C4-S5 84°; C2-C4-S5-C6 65°; C4-S5-C6-O7 -83°; S5-C6-O7-H25 76°; C9-C11-C12-O13 -43°; C2 on C4 axial; S5 on C4 equatorial; Cl10 on C9 equatorial; C12 on C11 equatorial; C15 on C14 axial; N16 on C14 equatorial; hydrogen bond O7-H···O3 2.03 Å | 21.11